# Heats of reaction, computed (gas phase, 298.15 K, from a machine-learned potential, ±0.7 kcal/mol)

reaction: heat of reaction (kcal/mol); ΔG (kcal/mol)
- CCCS(=O)(=O)NCS + ClCl ⇌ CC(Cl)CS(=O)(=O)NCS + Cl: -29.2; -28.1
- CCCS(=O)(=O)NCS + C ⇌ CC + CCS(=O)(=O)NCS: 2.4; 1.7
- CCCS(=O)(=O)NC[N+](=O)[O-] + C ⇌ CC + CCS(=O)(=O)NC[N+](=O)[O-]: 2.8; 2.0
- CCCS(=O)(=O)NC[N+](=O)[O-] + ClCl ⇌ CC(Cl)CS(=O)(=O)NC[N+](=O)[O-] + Cl: -27.8; -27.1
- CCCS(=O)(=O)NCc1ccccc1 + ClCl ⇌ CCCS(=O)(=O)NCc1ccccc1Cl + Cl: -29.8; -29.1
- CCCS(=O)(=O)NCc1ccccc1 + O[N+](=O)[O-] ⇌ CCCS(=O)(=O)NCc1cccc([N+](=O)[O-])c1 + O: -29.3; -27.6